**Conformers, calculated (isolated molecules, atoms numbered as in the SMILES, hydrogens last, from a machine-learned potential, ±0.4 kJ/mol)**

CC(=O)N[C@@H]1NCCc2nnsc21:

conformer  shape                                 ΔE (kJ/mol)
1          C1-C2-N4-C5 -178°; C2-N4-C5-N6 -67°   0.0
2          C1-C2-N4-C5 -178°; C2-N4-C5-N6 -167°  2.5
3          C1-C2-N4-C5 -175°; C2-N4-C5-N6 -163°  7.7
4          C1-C2-N4-C5 168°; C2-N4-C5-N6 -166°   10.6
5          C1-C2-N4-C5 -18°; C2-N4-C5-N6 -71°    17.0

CCO[C@@H]1CCCC[C@@H]1P(C)C:

conformer  shape                                                                                          ΔE (kJ/mol)
1          C1-C2-O3-C4 -171°; C2-O3-C4-C5 -73°; C8-C9-P10-C11 70°; O3 on C4 axial; P10 on C9 equatorial   0.0
2          C1-C2-O3-C4 180°; C2-O3-C4-C5 -82°; C8-C9-P10-C11 -31°; O3 on C4 axial; P10 on C9 equatorial   0.2
3          C1-C2-O3-C4 -86°; C2-O3-C4-C5 -85°; C8-C9-P10-C11 -33°; O3 on C4 axial; P10 on C9 equatorial   4.0
4          C1-C2-O3-C4 175°; C2-O3-C4-C5 -159°; C8-C9-P10-C11 55°; O3 on C4 equatorial; P10 on C9 axial   4.6
5          C1-C2-O3-C4 -170°; C2-O3-C4-C5 -72°; C8-C9-P10-C11 -54°; O3 on C4 axial; P10 on C9 equatorial  5.2